A relaxed molecule: computed positions (Å); atoms in no particular order

Positions:
C1 2.07 -1.54 -1.48
H2 -1.76 -0.71 -0.57
H3 -1.97 1.59 2.39
H4 1.02 -0.47 0.66
C5 0.14 1.19 -0.35
S6 1.73 2.09 -0.35
H7 2.42 -1.99 -2.40
H8 2.28 1.40 -1.36
C9 -1.42 1.08 1.61
C10 -1.02 -0.95 0.21
H11 -0.93 -2.03 0.24
C12 0.32 -0.32 -0.17
C13 0.88 -0.94 -1.40
H14 -0.68 2.88 0.83
H15 0.25 -0.89 -2.29
C16 -0.69 1.80 0.75
H17 -0.93 -0.85 2.36
H18 -0.34 1.39 -1.31
H19 2.72 -1.61 -0.62
H20 -2.55 -0.72 1.72
C21 -1.52 -0.41 1.55

Bonds of each atom but hydrogen, with their lengths:
C1: H7 1.08, C13 1.34, H19 1.08
C5: S6 1.83, C12 1.53, C16 1.51, H18 1.09
S6: C5 1.83, H8 1.34
C9: H3 1.08, C16 1.34, C21 1.49
C10: H2 1.10, H11 1.08, C12 1.53, C21 1.53
C12: H4 1.10, C5 1.53, C10 1.53, C13 1.49
C13: C1 1.34, C12 1.49, H15 1.09
C16: C5 1.51, C9 1.34, H14 1.08
C21: C9 1.49, C10 1.53, H17 1.09, H20 1.09

Double bonds: C1=C13, C9=C16

SMILES: C=C[C@@H]1CCC=C[C@H]1S

Atoms in the order of the SMILES: C1, C13, C12, C10, C21, C9, C16, C5, S6